# Geometry, calculated (gas phase, Å, at the energy minimum)

42
C10H20ClN5O5S
C -0.986 0.280 0.916
O 2.415 -1.486 -0.180
H 1.929 0.567 2.373
C 1.029 0.449 2.975
H -1.235 2.386 1.221
H -0.496 -1.064 3.254
C 0.347 -0.849 2.586
H 0.740 -0.922 -4.634
H -1.613 1.046 3.666
O 2.391 0.675 0.008
C -0.451 1.642 1.333
H 1.045 -1.681 2.648
N -0.423 1.945 5.043
H 1.886 -2.058 -2.900
N -1.013 -1.817 -4.058
H 1.333 0.414 4.021
H -0.392 1.051 5.520
H 2.077 0.338 -2.451
N 2.101 -0.373 -0.555
H -1.047 2.545 5.563
Cl -2.676 0.029 1.643
H 0.370 1.881 0.655
H 0.299 1.676 -1.613
H -0.496 -1.653 0.869
N -0.961 1.817 3.725
C 1.365 -0.232 -1.848
C 0.118 1.661 2.755
H -1.564 -1.917 -3.209
C 0.100 0.634 -1.845
H -1.422 0.532 -3.442
C 1.008 -1.515 -2.564
H 0.723 2.562 2.852
H 0.129 1.183 -3.924
N -0.114 -0.775 1.197
O -2.303 1.239 -1.173
C -0.348 0.419 -3.313
H -0.862 -3.353 -5.157
O -0.507 -3.145 -4.290
H 0.425 -2.166 -1.918
C 0.138 -0.992 -3.729
S -1.368 0.201 -0.871
O -1.691 -1.174 -1.147

Structure: NN[C@H]1CCN[C@](Cl)(S(=O)(=O)[C@@H]2C[C@H](NO)C[C@@H]2[N+](=O)[O-])C1

24
C9H9F3N2O
C 1.265 1.102 1.940
H -2.093 -0.860 -0.673
H 0.824 -0.297 -4.048
H 1.867 1.618 2.671
C 1.829 0.182 1.069
F -1.208 1.666 3.897
C 0.302 -1.771 -2.750
O 1.058 -2.638 -3.142
H -0.143 -2.724 -0.912
C -0.101 1.354 1.846
C -0.751 2.304 2.809
F 0.097 3.243 3.237
C -0.316 -0.225 0.036
F -1.800 2.932 2.263
C -0.652 -2.033 -1.589
C -0.888 0.704 0.909
H -0.374 0.151 -2.862
H -1.512 -2.554 -2.007
H 2.888 -0.027 1.121
H 1.526 -1.191 -0.543
H -1.946 0.922 0.847
N -1.121 -0.833 -0.931
N 0.193 -0.546 -3.309
C 1.054 -0.482 0.123

Structure: NC(=O)CNc1cccc(C(F)(F)F)c1

44
C14H23N4OPS
N -1.539 0.608 -1.120
C -0.154 -3.212 0.649
H 1.654 1.374 1.902
H -0.165 -3.731 -0.315
N -0.284 2.115 0.106
S 1.146 -1.937 0.569
C 2.234 2.249 1.617
C -2.479 0.327 -2.193
C -1.968 -1.632 -0.135
H -2.240 -3.421 1.035
H -2.052 -2.164 -1.084
H 2.636 2.100 0.615
C 0.036 3.381 0.324
C 0.492 -1.420 -2.088
H -2.331 -0.689 -2.544
H -0.921 -0.009 0.747
H -2.964 -1.261 0.109
O -0.438 -4.464 2.654
H 1.741 5.926 0.788
H 1.017 0.050 -0.614
C -1.516 -2.611 0.946
H 1.680 -5.744 2.208
C 2.265 4.980 0.907
C -0.561 4.391 -0.445
C 1.576 -4.948 1.479
N -1.797 2.851 -1.605
H 1.623 -5.349 0.466
H -3.514 0.445 -1.868
N -1.453 4.110 -1.385
H 2.401 -4.243 1.580
H 3.054 2.367 2.324
P 1.173 3.739 1.712
C -1.198 1.896 -0.863
H -0.330 5.437 -0.311
C -1.017 -0.446 -0.247
H -1.475 -2.115 1.916
H 0.082 -0.711 -2.809
H -2.307 1.017 -3.013
C 0.268 -4.235 1.699
H 1.530 -1.612 -2.349
H 2.631 4.644 -0.063
C 0.402 -0.849 -0.680
H 3.115 5.156 1.567
H -0.056 -2.357 -2.186

Structure: CC(=O)[C@H]1CC[C@H](N(C)c2nncc(P(C)C)n2)[C@H](C)S1